# Bond strengths (computed, gas phase, 298.15 K, some bonds left out, machine-learned potential, ±1.8 kJ/mol)

## CS(=O)N(O)C(=O)O

bond	radicals formed	bond dissociation enthalpy (kJ/mol)
C-O	CS(=O)N(O)[C]=O + [OH] (hydroxyl radical)	464.2
C-H	[CH2]S(=O)N(O)C(=O)O + [H] (hydrogen atom)	437.3
O-H	CS(=O)N([O])C(=O)O + [H] (hydrogen atom)	334.3
C-N	CS(=O)[N]O + O=[C]O	299.4
C-S	[CH3] (methyl radical) + O=[S]N(O)C(=O)O	239.9
N-O	CS(=O)[N]C(=O)O + [OH] (hydroxyl radical)	232.8
N-S	C[S]=O + O=C(O)[N]O	151.9

## CS(=O)NC(=O)O

bond	radicals formed	bond dissociation enthalpy (kJ/mol)
O-H	CS(=O)NC([O])=O + [H] (hydrogen atom)	463.7
C-O	CS(=O)N[C]=O + [OH] (hydroxyl radical)	453.5
C-H	[CH2]S(=O)NC(=O)O + [H] (hydrogen atom)	429.3
N-H	CS(=O)[N]C(=O)O + [H] (hydrogen atom)	406.9
C-N	CS([NH])=O + O=[C]O	361.2
N-S	C[S]=O + [NH]C(=O)O	255.5
C-S	[CH3] (methyl radical) + O=[S]NC(=O)O	232.2

## N#CCNC(=O)O

bond	radicals formed	bond dissociation enthalpy (kJ/mol)
O-H	N#CCNC([O])=O + [H] (hydrogen atom)	468.3
C-C	[C]#N + [CH2]NC(=O)O	461.1
C-O	N#CCN[C]=O + [OH] (hydroxyl radical)	461.1
N-H	N#CC[N]C(=O)O + [H] (hydrogen atom)	461.0
C-N	N#CC[NH] + O=[C]O	422.1
C-N	[CH2]C#N + [NH]C(=O)O	358.6
C-H	N#C[CH]NC(=O)O + [H] (hydrogen atom)	356.4

## N#CN([SiH3])C(=O)O

bond	radicals formed	bond dissociation enthalpy (kJ/mol)
C-N	[C]#N + O=C(O)[N][SiH3]	496.8
O-H	N#CN([SiH3])C([O])=O + [H] (hydrogen atom)	470.9
C-O	N#CN([SiH3])[C]=O + [OH] (hydroxyl radical)	465.2
N-Si	N#C[N]C(=O)O + [SiH3]	425.4
Si-H	N#CN([SiH2])C(=O)O + [H] (hydrogen atom)	390.1
C-N	N#C[N][SiH3] + O=[C]O	366.8

## N#CNC(=O)O

bond	radicals formed	bond dissociation enthalpy (kJ/mol)
C-N	[C]#N + [NH]C(=O)O	492.3
O-H	N#CNC([O])=O + [H] (hydrogen atom)	470.8
C-O	N#CN[C]=O + [OH] (hydroxyl radical)	465.4
N-H	N#C[N]C(=O)O + [H] (hydrogen atom)	428.5
C-N	N#C[NH] + O=[C]O	362.6

## NCN(B(O)O)C(=O)O

bond	radicals formed	bond dissociation enthalpy (kJ/mol)
B-O	NCN([B]O)C(=O)O + [OH] (hydroxyl radical)	631.3
B-N	NC[N]C(=O)O + O[B]O	557.1
O-H	NCN(B([O])O)C(=O)O + [H] (hydrogen atom)	505.8
C-N	NC[N]B(O)O + O=[C]O	465.3
O-H	NCN(B(O)O)C([O])=O + [H] (hydrogen atom)	459.1
C-O	NCN([C]=O)B(O)O + [OH] (hydroxyl radical)	456.8
N-H	[NH]CN(B(O)O)C(=O)O + [H] (hydrogen atom)	424.1
C-N	[CH2]N + O=C(O)[N]B(O)O	406.7
C-H	N[CH]N(B(O)O)C(=O)O + [H] (hydrogen atom)	392.2
C-N	[NH2] (amino radical) + [CH2]N(B(O)O)C(=O)O	352.3